**Enthalpies of isomers (calculated, isolated molecules, 298.15 K)**

**C13H10O3 (±0.7 kcal/mol)**

isomer	ΔH relative to the lowest isomer listed (kcal/mol)
Cc1ccc(C(=O)C(=O)c2ccco2)cc1	15.0
O=C(O)c1cccc(/C=C/c2ccco2)c1	0.0
O=C(Cc1ccccc1)C(=O)c1ccco1	17.3

**C16H18N2 (±0.3 kcal/mol)**

isomer	ΔH relative to the lowest isomer listed (kcal/mol)
Cc1ccc(CN(C)/C=C/c2ccncc2)cc1	0.0
Cc1ccc(CN(C)/C=C\c2ccncc2)cc1	4.6

**C11H20O (±0.2 kcal/mol)**

isomer	ΔH relative to the lowest isomer listed (kcal/mol)
CC(C)(C)/C=C\[C@H](O)C1CCC1	4.7
CC(C)(C)/C=C/[C@H](O)C1CCC1	0.0

**C6H12N2O2 (±0.5 kcal/mol)**

isomer	ΔH relative to the lowest isomer listed (kcal/mol)
CN(C)C/C=N/CC(=O)O	22.7
CC(=O)[C@H]1O[C@@H]1N(C)CN	45.0
CCCNC(=O)NCC=O	0.0
OCO/N=C/[C@H]1CCCN1	58.0

**C7H12O2S (±0.2 kcal/mol)**

isomer	ΔH relative to the lowest isomer listed (kcal/mol)
C[S@](=O)C1=CCC[C@@H]1CO	0.0
C[S@](=O)C1=CCC[C@H]1CO	1.5

**C11H14N2O2 (±0.2 kcal/mol)**

isomer	ΔH relative to the lowest isomer listed (kcal/mol)
CC(=O)N/C(Cc1ccc(C)cc1)=N/O	3.7
CC(=O)N/C(Cc1ccc(C)cc1)=N\O	0.0